Conformers, calculated (isolated molecules, atoms numbered as in the SMILES, hydrogens last, machine-learned potential, ±0.4 kJ/mol)

N#C[C@H]1C[C@@H]1/C=C\Br

conformer,shape,ΔE (kJ/mol)
1,C4-C5-C6-C7 -142°,0.0
2,C4-C5-C6-C7 75°,1.2
3,C4-C5-C6-C7 -36°,3.9

COC(=O)c1ccccc1/N=N/[C@H]1CCC[C@@H](OC)O1

conformer,shape,ΔE (kJ/mol)
1,C1-O2-C3-O4 -3°; O2-C3-C5-C6 145°; C9-C10-N11-N12 -40°; N11-N12-C13-C14 91°; C16-C17-O18-C19 -175°; N12 on C13 equatorial; O18 on C17 equatorial,0.0
2,C1-O2-C3-O4 -3°; O2-C3-C5-C6 50°; C9-C10-N11-N12 -143°; N11-N12-C13-C14 91°; C16-C17-O18-C19 -175°; N12 on C13 equatorial; O18 on C17 equatorial,0.3
3,C1-O2-C3-O4 5°; O2-C3-C5-C6 -145°; C9-C10-N11-N12 41°; N11-N12-C13-C14 -120°; C16-C17-O18-C19 -177°; N12 on C13 equatorial; O18 on C17 equatorial,4.9
4,C1-O2-C3-O4 1°; O2-C3-C5-C6 29°; C9-C10-N11-N12 47°; N11-N12-C13-C14 -101°; C16-C17-O18-C19 -177°,12.6
5,C1-O2-C3-O4 3°; O2-C3-C5-C6 -140°; C9-C10-N11-N12 32°; N11-N12-C13-C14 93°; C16-C17-O18-C19 -175°,20.2

N[C@H]1CCC[C@H]1NC(=O)c1cncs1

conformer,shape,ΔE (kJ/mol)
1,H15-N1-C2-C3 168°; C5-C6-N7-C8 -74°; C6-N7-C8-O9 8°; N7-C8-C10-C11 -7°; hydrogen bond N7-H···N1 2.21 Å,0.0
2,H15-N1-C2-C3 75°; C5-C6-N7-C8 -78°; C6-N7-C8-O9 -2°; N7-C8-C10-C11 6°,2.0
3,H15-N1-C2-C3 167°; C5-C6-N7-C8 -73°; C6-N7-C8-O9 6°; N7-C8-C10-C11 173°; hydrogen bond N7-H···N1 2.20 Å,2.1
4,H15-N1-C2-C3 77°; C5-C6-N7-C8 -79°; C6-N7-C8-O9 -2°; N7-C8-C10-C11 -174°,4.2

N[C@H]1CCC[C@@H]1NC(=O)c1cncs1

conformer,shape,ΔE (kJ/mol)
1,H15-N1-C2-C3 -49°; C5-C6-N7-C8 68°; C6-N7-C8-O9 -9°; N7-C8-C10-C11 10°,0.0
2,H15-N1-C2-C3 69°; C5-C6-N7-C8 66°; C6-N7-C8-O9 -9°; N7-C8-C10-C11 -174°,2.1
3,H15-N1-C2-C3 175°; C5-C6-N7-C8 178°; C6-N7-C8-O9 3°; N7-C8-C10-C11 176°,2.6
4,H15-N1-C2-C3 61°; C5-C6-N7-C8 170°; C6-N7-C8-O9 -1°; N7-C8-C10-C11 10°,3.2
5,H15-N1-C2-C3 178°; C5-C6-N7-C8 168°; C6-N7-C8-O9 0°; N7-C8-C10-C11 180°,4.7

C[S@](=O)CN(C=O)CCl

conformer,shape,ΔE (kJ/mol)
1,C1-S2-C4-N5 62°; S2-C4-N5-C6 -108°; C4-N5-C6-O7 8°; C4-N5-C8-Cl9 75°,0.0
2,C1-S2-C4-N5 174°; S2-C4-N5-C6 105°; C4-N5-C6-O7 -5°; C4-N5-C8-Cl9 -75°,5.4
3,C1-S2-C4-N5 62°; S2-C4-N5-C6 -110°; C4-N5-C6-O7 -175°; C4-N5-C8-Cl9 74°,12.5
4,C1-S2-C4-N5 -79°; S2-C4-N5-C6 107°; C4-N5-C6-O7 -8°; C4-N5-C8-Cl9 -73°,12.7
5,C1-S2-C4-N5 173°; S2-C4-N5-C6 106°; C4-N5-C6-O7 175°; C4-N5-C8-Cl9 -75°,14.3

CO[C@H]1C(=O)NC(=O)[C@H]1CO

conformer,shape,ΔE (kJ/mol)
1,C1-O2-C3-C4 79°; C7-C9-C10-O11 62°; C9-C10-O11-H20 74°; hydrogen bond O11-H···O2 2.14 Å,0.0
2,C1-O2-C3-C4 78°; C7-C9-C10-O11 -173°; C9-C10-O11-H20 -64°; hydrogen bond O11-H···O2 2.04 Å,4.0
3,C1-O2-C3-C4 76°; C7-C9-C10-O11 -68°; C9-C10-O11-H20 58°; hydrogen bond O11-H···O8 2.15 Å,4.3
4,C1-O2-C3-C4 80°; C7-C9-C10-O11 -170°; C9-C10-O11-H20 -173°,11.4